Calculated geometry of Nc1ncccc1O, C5H6N2O (isolated molecules, Å, at the energy minimum):

Rotational constants (GHz): 3.404, 2.359, 1.395

14
Nc1ncccc1O C5H6N2O
N 1.532 1.231 -1.181
H 2.348 0.655 -1.290
H -0.720 -2.291 0.574
C -1.396 1.010 0.801
C -1.573 -0.345 0.995
H -2.414 -0.717 1.559
O 1.417 -1.432 -0.848
C 0.421 -0.695 -0.267
H 1.703 2.207 -1.018
H 1.262 -2.363 -0.674
C 0.516 0.704 -0.420
C -0.630 -1.220 0.445
H -2.096 1.723 1.213
N -0.371 1.533 0.110